# Enthalpies of isomers, computed (gas phase, 298.15 K, machine-learned potential, ±1.1 kJ/mol)

## C10H18N2O4S2

isomer: ΔH relative to the lowest isomer listed (kJ/mol)
CC(=O)[C@H]1S[C@H]2CC[C@H]([C@H](O)S(N)(=O)=O)NC[C@H]21: 2
CC(=O)[C@H]1S[C@H]2CC[C@H]([C@H](O)S(N)(=O)=O)NC[C@@H]21: 4
CC(=O)[C@H]1S[C@@H]2CC[C@H]([C@H](O)S(N)(=O)=O)NC[C@H]21: 16
CC(=O)[C@H]1S[C@@H]2CC[C@H]([C@@H](O)S(N)(=O)=O)NC[C@H]21: 0

## C9H10N4O

C#CO/N=C\[C@H]1CNCc2cn[nH]c21: 0
C#CO/N=C/[C@H]1CNCc2cn[nH]c21: 3